**Conformers of C#C/C=C/OCCC#C, calculated (gas phase, atoms numbered as in the SMILES, hydrogens last, ±0.1 kcal/mol)**

conformer	shape	ΔE (kcal/mol)
1	C3-C4-O5-C6 0°; C4-O5-C6-C7 -180°; O5-C6-C7-C8 -180°	0.00
2	C3-C4-O5-C6 0°; C4-O5-C6-C7 -179°; O5-C6-C7-C8 67°	0.83
3	C3-C4-O5-C6 1°; C4-O5-C6-C7 80°; O5-C6-C7-C8 -180°	1.04
4	C3-C4-O5-C6 162°; C4-O5-C6-C7 -78°; O5-C6-C7-C8 -178°	1.77
5	C3-C4-O5-C6 175°; C4-O5-C6-C7 178°; O5-C6-C7-C8 179°	1.80

17
C#C/C=C/OCCC#C conformer 1, 0.00 kcal/mol
C 1.60 -0.07 4.35
C 1.17 -0.06 3.22
C 0.70 -0.02 1.88
C -0.42 -0.67 1.53
O -0.98 -0.72 0.31
C -0.31 -0.02 -0.73
C -1.12 -0.23 -1.99
C -0.51 0.47 -3.12
C 0.03 1.05 -4.03
H 1.96 -0.10 5.35
H 1.28 0.54 1.16
H -1.00 -1.23 2.25
H 0.70 -0.41 -0.85
H -0.25 1.04 -0.47
H -2.14 0.14 -1.83
H -1.19 -1.29 -2.20
H 0.49 1.56 -4.83

17
C#C/C=C/OCCC#C conformer 2, 0.83 kcal/mol
C 0.40 -2.91 3.48
C 0.23 -2.05 2.65
C -0.01 -1.03 1.69
C 0.91 -0.73 0.76
O 0.82 0.20 -0.20
C -0.38 0.96 -0.23
C -0.28 1.93 -1.40
C -0.28 1.25 -2.69
C -0.30 0.68 -3.75
H 0.56 -3.67 4.21
H -0.96 -0.51 1.75
H 1.85 -1.26 0.71
H -0.49 1.51 0.71
H -1.24 0.30 -0.36
H -1.13 2.62 -1.34
H 0.63 2.52 -1.29
H -0.31 0.19 -4.69

17
C#C/C=C/OCCC#C conformer 3, 1.04 kcal/mol
C 2.91 0.42 3.03
C 2.07 0.47 2.15
C 1.11 0.51 1.11
C -0.02 1.22 1.24
O -1.01 1.38 0.35
C -0.90 0.69 -0.89
C -1.30 -0.77 -0.75
C -1.17 -1.46 -2.03
C -1.04 -1.99 -3.10
H 3.63 0.38 3.80
H 1.33 -0.06 0.22
H -0.22 1.78 2.15
H 0.11 0.79 -1.28
H -1.58 1.20 -1.56
H -0.68 -1.26 0.00
H -2.33 -0.82 -0.40
H -0.93 -2.47 -4.05

17
C#C/C=C/OCCC#C conformer 4, 1.77 kcal/mol
C -2.93 3.35 0.76
C -2.61 2.26 0.33
C -2.26 0.99 -0.20
C -1.23 0.29 0.30
O -0.94 -0.95 -0.16
C 0.37 -1.40 0.17
C 1.41 -0.77 -0.75
C 2.75 -1.25 -0.44
C 3.83 -1.69 -0.16
H -3.21 4.30 1.14
H -2.84 0.58 -1.01
H -0.62 0.66 1.11
H 0.36 -2.48 0.05
H 0.60 -1.17 1.21
H 1.37 0.32 -0.65
H 1.15 -1.00 -1.79
H 4.80 -2.06 0.08